A relaxed molecule, calculated positions (Å). Atoms in the order of the SMILES, hydrogens last

# C[Si](C)(C)C1=C[C@@H]1C=O

Bonds of each atom but hydrogen, with their lengths:
C1: Si2 1.862, H10 1.091, H11 1.090, H12 1.091
Si2: C1 1.862, C3 1.863, C4 1.861, C5 1.852
C3: Si2 1.863, H13 1.091, H14 1.090, H15 1.090
C4: Si2 1.861, H16 1.091, H17 1.090, H18 1.091
C5: Si2 1.852, C6 1.296, C7 1.554
C6: C5 1.296, C7 1.495, H19 1.073
C7: C5 1.554, C6 1.495, C8 1.474, H20 1.085
C8: C7 1.474, O9 1.210, H21 1.109
O9: C8 1.210

Double bonds: C5=C6, C8=O9

Angles: C1–Si2–C3 111°, C1–Si2–C4 112°, C1–Si2–C5 107°, C3–Si2–C4 111°, C3–Si2–C5 107°, C4–Si2–C5 109°, Si2–C5–C6 158°, Si2–C5–C7 140°, C6–C5–C7 63°, C5–C6–C7 67°, C5–C7–C6 50°, C5–C7–C8 117°, C6–C7–C8 119°, C7–C8–O9 125°

Positions:
C1 0.938 -1.669 0.607
Si2 0.836 0.162 0.283
C3 1.790 0.614 -1.252
C4 1.406 1.150 1.754
C5 -0.944 0.552 -0.046
C6 -2.094 1.129 0.112
C7 -2.079 0.172 -1.037
C8 -2.693 -1.158 -0.876
O9 -3.120 -1.835 -1.783
H10 1.972 -1.974 0.776
H11 0.356 -1.947 1.486
H12 0.556 -2.236 -0.243
H13 2.844 0.354 -1.140
H14 1.402 0.079 -2.119
H15 1.725 1.683 -1.456
H16 2.454 0.944 1.976
H17 0.820 0.909 2.641
H18 1.309 2.220 1.567
H19 -2.709 1.835 0.636
H20 -2.041 0.535 -2.059
H21 -2.726 -1.520 0.172